# Reaction enthalpies from bond strengths (calculated, gas phase, 298.15 K, bond dissociation enthalpies in kcal/mol, machine-learned potential, ±0.5 kcal/mol)

CN1CCC(CO)C1 + C → CCN1CCC(CO)C1 + [H][H]
Broken: C-H in CN1CCC(CO)C1 94.2, C-H in C 104.7
Formed: C-C in CCN1CCC(CO)C1 83.6, H-H in [H][H] 104.1
ΔH = 198.9 - 187.7 = 11.2 kcal/mol

COC(=O)c1ccnc(C(=O)O)n1 + Cl → O=C(OCCl)c1ccnc(C(=O)O)n1 + [H][H]
Broken: C-H in COC(=O)c1ccnc(C(=O)O)n1 99.8, Cl-H in Cl 103.0
Formed: C-Cl in O=C(OCCl)c1ccnc(C(=O)O)n1 81.3, H-H in [H][H] 104.1
ΔH = 202.8 - 185.4 = 17.4 kcal/mol